## Calculated bond dissociation enthalpies (isolated molecules, 298.15 K, ±0.4 kcal/mol)

### C#CCC(C)=N

{"bond": "C-C", "radicals_formed": "C#C[CH2] + C[C]=N", "bond_dissociation_enthalpy_kcal_per_mol": 76.3}
{"bond": "C-H", "radicals_formed": "C#C[CH]C(C)=N + [H]", "bond_dissociation_enthalpy_kcal_per_mol": 82.4}
{"bond": "N-H", "radicals_formed": "C#CCC(C)=[N] + [H]", "bond_dissociation_enthalpy_kcal_per_mol": 90.9}
{"bond": "C-C", "radicals_formed": "C#CC[C]=N + [CH3]", "bond_dissociation_enthalpy_kcal_per_mol": 90.9}
{"bond": "C-H", "radicals_formed": "C#CCC([CH2])=N + [H]", "bond_dissociation_enthalpy_kcal_per_mol": 93.0}
{"bond": "C-C", "radicals_formed": "[C]#C + [CH2]C(C)=N", "bond_dissociation_enthalpy_kcal_per_mol": 115.7}
{"bond": "C-H", "radicals_formed": "[C]#CCC(C)=N + [H]", "bond_dissociation_enthalpy_kcal_per_mol": 133.4}

### COc1nc(C#N)cs1

{"bond": "C-O", "radicals_formed": "[CH3] + N#Cc1csc([O])n1", "bond_dissociation_enthalpy_kcal_per_mol": 62.7}
{"bond": "C-H", "radicals_formed": "[CH2]Oc1nc(C#N)cs1 + [H]", "bond_dissociation_enthalpy_kcal_per_mol": 100.2}
{"bond": "C-O", "radicals_formed": "C[O] + N#Cc1cs[c]n1", "bond_dissociation_enthalpy_kcal_per_mol": 106.1}
{"bond": "C-H", "radicals_formed": "COc1nc(C#N)[c]s1 + [H]", "bond_dissociation_enthalpy_kcal_per_mol": 119.9}
{"bond": "C-C", "radicals_formed": "COc1n[c]cs1 + [C]#N", "bond_dissociation_enthalpy_kcal_per_mol": 133.6}